Calculated conformers (gas phase, atoms numbered as in the SMILES, hydrogens last, ±0.1 kcal/mol)

CCS[C@@H]1CSCC[C@@H]1N[C@@H](N)c1cnn[nH]1

conformer: shape | energy above the lowest (kcal/mol)
1: C1-C2-S3-C4 -67°; C2-S3-C4-C5 -129°; C8-C9-N10-C11 82°; C9-N10-C11-N12 -61°; N10-C11-N12-H33 -54°; S3 on C4 equatorial; N10 on C9 axial | 0.00
2: C1-C2-S3-C4 73°; C2-S3-C4-C5 -123°; C8-C9-N10-C11 56°; C9-N10-C11-N12 58°; N10-C11-N12-H33 64°; S3 on C4 axial; N10 on C9 equatorial | 0.88
3: C1-C2-S3-C4 -177°; C2-S3-C4-C5 -75°; C8-C9-N10-C11 86°; C9-N10-C11-N12 -81°; N10-C11-N12-H33 -57°; S3 on C4 equatorial; N10 on C9 axial | 1.94
4: C1-C2-S3-C4 99°; C2-S3-C4-C5 -61°; C8-C9-N10-C11 147°; C9-N10-C11-N12 -48°; N10-C11-N12-H33 -145°; S3 on C4 axial; N10 on C9 equatorial | 2.26

CCS[C@@H]1CSCC[C@@H]1N[C@H](N)c1cnn[nH]1

1: C1-C2-S3-C4 -58°; C2-S3-C4-C5 -58°; C8-C9-N10-C11 78°; C9-N10-C11-N12 179°; N10-C11-N12-H33 54°; S3 on C4 equatorial; N10 on C9 axial | 0.00
2: C1-C2-S3-C4 -178°; C2-S3-C4-C5 -120°; C8-C9-N10-C11 165°; C9-N10-C11-N12 -85°; N10-C11-N12-H33 77°; S3 on C4 axial; N10 on C9 equatorial | 0.57
3: C1-C2-S3-C4 -77°; C2-S3-C4-C5 -87°; C8-C9-N10-C11 108°; C9-N10-C11-N12 -72°; N10-C11-N12-H33 -58°; S3 on C4 equatorial; N10 on C9 axial | 0.85
4: C1-C2-S3-C4 -63°; C2-S3-C4-C5 -44°; C8-C9-N10-C11 158°; C9-N10-C11-N12 -77°; N10-C11-N12-H33 -78°; S3 on C4 axial; N10 on C9 equatorial | 1.29
5: C1-C2-S3-C4 66°; C2-S3-C4-C5 -169°; C8-C9-N10-C11 152°; C9-N10-C11-N12 97°; N10-C11-N12-H33 -54°; S3 on C4 equatorial; N10 on C9 axial | 2.06